**Proton affinities of CCC(O)C(=O)OCF (calculated, isolated molecules, 298.15 K, from a machine-learned potential, ±2 kJ/mol)**

ion formed: atom; proton affinity (kJ/mol)
CCC(O)C(=[OH+])OCF: O; 818.8
CCC([OH2+])C(=O)OCF: O; 793.1
CCC(O)C(=O)[OH+]CF: O; 745.2